## Tautomeric equilibria, calculated (gas phase, 298.15 K, ±2 kJ/mol)

tautomer A	tautomer B	ΔH (A to B) (kJ/mol)	ΔG (A to B) (kJ/mol)
C=C(O)OCNS(C)(=O)=O	CC(=O)OCNS(C)(=O)=O	-113.6	-115.5
C=C(O)OCS(=O)(=O)NCBr	CC(=O)OCS(=O)(=O)NCBr	-121.8	-121.7
C=C(O)OCS(=O)(=O)NC=C(O)O	CC(=O)OCS(=O)(=O)NCC(=O)O	-221.6	-221.8
C=C(O)OCS(=O)(=O)NCC(=O)O	CC(=O)OCS(=O)(=O)NCC(=O)O	-104.5	-110.1
CC(=O)OCS(=O)(=O)NC=C(O)O	CC(=O)OCS(=O)(=O)NCC(=O)O	-77.7	-80.9
C=C(O)OCS(=O)(=O)NCC(F)(F)F	CC(=O)OCS(=O)(=O)NCC(F)(F)F	-112.8	-113.8
C=C(O)OCS(=O)(=O)NC=C(N)O	CC(=O)OCS(=O)(=O)NCC(N)=O	-202.1	-207.9
CC(=O)OCS(=O)(=O)NCC(=N)O	CC(=O)OCS(=O)(=O)NCC(N)=O	-51.9	-53.4
C=C(O)OCS(=O)(=O)NCC(=N)O	CC(=O)OCS(=O)(=O)NCC(N)=O	-164.9	-170.1
CC(=O)OCS(=O)(=O)NC=C(N)O	CC(=O)OCS(=O)(=O)NCC(N)=O	-89.5	-90.3
C=C(O)OCS(=O)(=O)NCC1CC1	CC(=O)OCS(=O)(=O)NCC1CC1	-106.4	-110.0
C=C(O)OCS(=O)(=O)NCCN	CC(=O)OCS(=O)(=O)NCCN	-96.2	-105.1
C=C(O)OCS(=O)(=O)NCCc1ccccc1	CC(=O)OCS(=O)(=O)NCCc1ccccc1	-108.1	-112.5
C=C(O)OCS(=O)(=O)NCCl	CC(=O)OCS(=O)(=O)NCCl	-97.9	-103.8
C=C(O)OCS(=O)(=O)NCO	CC(=O)OCS(=O)(=O)NCO	-103.9	-106.9
C=C(O)OCS(=O)(=O)NCS(C)(=O)=O	CC(=O)OCS(=O)(=O)NCS(C)(=O)=O	-108.1	-107.6
C=C(O)OCS(=O)(=O)NC=[N+]([O-])O	CC(=O)OCS(=O)(=O)NC[N+](=O)[O-]	-146.2	-151.7
C=C(O)OCS(=O)(=O)NC[N+](=O)[O-]	CC(=O)OCS(=O)(=O)NC[N+](=O)[O-]	-117.7	-119.0
CC(=O)OCS(=O)(=O)NC=[N+]([O-])O	CC(=O)OCS(=O)(=O)NC[N+](=O)[O-]	-48.6	-46.0